Calculated conformers (isolated molecules, atoms numbered as in the SMILES, hydrogens last, ±0.4 kJ/mol):

**C[C@H]1OCC[C@@H](Cl)[C@@H]1S(=O)(=O)c1cccnc1**

| conformer | shape | ΔE (kJ/mol) |
| --- | --- | --- |
| 1 | C6-C8-S9-O10 -179°; C8-S9-C12-C13 -110°; C1 on C2 equatorial; Cl7 on C6 equatorial; S9 on C8 equatorial | 0.0 |
| 2 | C6-C8-S9-O10 -180°; C8-S9-C12-C13 -81°; C1 on C2 axial; Cl7 on C6 axial; S9 on C8 axial | 0.4 |
| 3 | C6-C8-S9-O10 51°; C8-S9-C12-C13 103°; C1 on C2 axial; Cl7 on C6 axial; S9 on C8 axial | 2.0 |
| 4 | C6-C8-S9-O10 -71°; C8-S9-C12-C13 105°; C1 on C2 axial; Cl7 on C6 axial; S9 on C8 axial | 4.1 |
| 5 | C6-C8-S9-O10 -178°; C8-S9-C12-C13 -105°; C1 on C2 axial; Cl7 on C6 axial; S9 on C8 axial | 4.1 |

**C[C@H]1OCC[C@@]1(C)C#N**

| conformer | shape | ΔE (kJ/mol) |
| --- | --- | --- |
| 1 | differs in other angles | 0.0 |
| 2 | differs in other angles | 3.6 |